Acidities, computed (isolated molecules, 298.15 K, from a machine-learned potential, ±0.5 kcal/mol)

**C=CCOCC=CNC(C)=O**

| ion formed | atom | deprotonation enthalpy (kcal/mol) |
| --- | --- | --- |
| C=CCOCC=C[N-]C(C)=O | N | 349.4 |
| C=CCOCC=CNC([CH2-])=O | C | 366.0 |

**C=CCOCC=CO**

| ion formed | atom | deprotonation enthalpy (kcal/mol) |
| --- | --- | --- |
| C=CCOCC=C[O-] | O | 350.1 |

**C=CCOCC=CS**

| ion formed | atom | deprotonation enthalpy (kcal/mol) |
| --- | --- | --- |
| C=CCOCC=C[S-] | S | 339.2 |

**C=CCOCC=CS(C)(=O)=O**

| ion formed | atom | deprotonation enthalpy (kcal/mol) |
| --- | --- | --- |
| C=CCOCC=CS([CH2-])(=O)=O | C | 364.6 |